Computed positions (Å) and forces (eV/Å, ±0.009), distorted molecules. Atoms in the order of the SMILES, hydrogens last

C=C[C@@H](S/C=C/P(C)C)c1ccc(N)cc1:

Energy above the relaxed shape: 0.849 eV

atom x y z Fx Fy Fz
C1 -0.088 -2.795 1.193 0.030 -0.029 -0.003
C2 -0.726 -1.633 1.059 -0.010 0.016 0.002
C3 -0.034 -0.308 1.080 -0.008 0.011 0.014
S4 -0.175 0.529 -0.549 -0.009 -0.014 -0.012
C5 0.621 -0.631 -1.582 0.021 -0.028 -0.015
C6 0.960 -0.387 -2.855 0.119 0.072 -0.072
P7 1.726 -1.679 -3.863 -0.851 -0.419 -0.280
C8 0.548 -1.701 -5.276 -0.610 -0.368 0.193
C9 2.910 -0.738 -4.798 4.173 0.960 4.902
C10 -0.604 0.633 2.110 0.011 -0.016 -0.021
C11 0.183 1.080 3.168 0.034 -0.011 -0.008
C12 -0.332 1.929 4.137 0.026 0.016 0.024
C13 -1.657 2.360 4.068 0.008 -0.008 0.005
N14 -2.198 3.165 5.071 -0.038 0.023 -0.009
C15 -2.450 1.917 3.007 -0.026 -0.009 -0.017
C16 -1.928 1.066 2.044 -0.016 0.001 0.000
H17 -0.620 -3.735 1.178 -0.003 0.010 0.001
H18 0.986 -2.832 1.328 -0.021 0.003 -0.002
H19 -1.801 -1.609 0.922 0.005 -0.001 0.003
H20 1.028 -0.455 1.279 0.001 0.002 0.004
H21 0.806 -1.604 -1.139 0.007 0.008 0.004
H22 0.765 0.590 -3.293 -0.011 -0.003 0.005
H23 0.350 -0.698 -5.658 0.032 -0.012 0.052
H24 -0.390 -2.154 -4.959 -0.115 -0.006 -0.129
H25 0.965 -2.309 -6.081 0.027 0.010 0.037
H26 2.683 0.240 -5.074 -0.850 1.417 -1.041
H27 3.523 -1.279 -5.446 0.412 -0.883 -1.481
H28 3.829 -0.458 -3.912 -2.346 -0.735 -2.166
H29 1.215 0.761 3.237 -0.020 0.007 0.002
H30 0.297 2.261 4.954 -0.015 -0.006 -0.013
H31 -2.984 3.722 4.777 0.020 -0.017 0.008
H32 -1.521 3.723 5.564 0.010 0.008 0.009
H33 -3.481 2.239 2.941 0.006 0.000 0.001
H34 -2.559 0.745 1.225 0.000 0.004 0.005

C=C[C@@H](OC(C)=O)S/C=C\SC:

Energy above the relaxed shape: 3.933 eV

atom x y z Fx Fy Fz
C1 0.363 -3.747 1.553 -7.681 6.825 -3.068
C2 0.011 -2.388 1.028 -1.660 -7.678 2.306
C3 0.935 -1.420 0.601 -1.066 2.245 0.813
O4 0.531 -0.964 -0.703 2.072 -0.830 1.543
C5 1.600 -0.516 -1.379 2.176 1.861 -2.480
C6 1.048 0.036 -2.658 3.044 3.158 -0.761
O7 2.806 -0.406 -1.121 -2.897 -1.128 0.966
S8 0.888 0.007 1.805 -0.568 0.263 -0.072
C9 -0.931 0.427 1.865 4.554 -2.670 0.227
C10 -1.314 1.432 1.167 -0.463 3.249 -2.180
S11 -0.235 2.600 0.096 -0.711 -1.792 1.507
C12 -1.469 3.758 -0.449 -6.877 -5.005 2.907
H13 -0.306 -4.498 1.911 -0.712 0.084 -0.129
H14 1.274 -3.871 1.717 7.889 -1.329 1.261
H15 -1.039 -2.208 0.840 -0.047 0.141 0.066
H16 1.903 -1.803 0.696 1.762 -0.074 -0.499
H17 0.659 1.062 -2.340 -0.070 -1.428 -0.580
H18 0.317 -0.621 -3.023 -1.094 -0.437 -0.877
H19 1.939 0.325 -3.430 -2.229 -1.174 1.815
H20 -1.438 -0.333 2.397 -1.109 0.005 0.442
H21 -2.371 1.603 1.239 -0.490 0.837 -0.523
H22 -2.397 3.103 -1.129 2.762 1.883 1.711
H23 -1.129 4.458 -1.073 1.488 2.945 -1.906
H24 -2.145 4.064 0.514 1.928 0.051 -2.486